Deprotonation enthalpies of CCNC(=O)c1cccc(C(C)=O)c1, calculated (isolated molecules, 298.15 K, machine-learned potential, ±2 kJ/mol):

ion formed: atom | deprotonation enthalpy (kJ/mol)
CC[N-]C(=O)c1cccc(C(C)=O)c1: N | 1453.4
[CH2-]C(=O)c1cccc(C(=O)NCC)c1: C | 1491.5